Computed enthalpies of isomers (isolated molecules, 298.15 K)

C9H7BrN2 (±0.5 kcal/mol)

| isomer | relative enthalpy (kcal/mol) |
| --- | --- |
| N#Cc1ccc(C(=N)CBr)cc1 | 0.0 |
| Brc1cc(-c2ccccc2)n[nH]1 | 0.8 |

C8H10O2 (±0.2 kcal/mol)

| isomer | relative enthalpy (kcal/mol) |
| --- | --- |
| C#C[C@H]1COC(=O)[C@@H]1CC | 0.0 |
| C#C[C@H]1COC(=O)[C@H]1CC | 0.6 |

C6H6ClO4P (±0.5 kcal/mol)

| isomer | relative enthalpy (kcal/mol) |
| --- | --- |
| O=P(O)(O)Oc1cccc(Cl)c1 | 0.0 |
| O=P(O)(O)Oc1ccc(Cl)cc1 | 0.0 |

C12H13ClO (±0.2 kcal/mol)

| isomer | relative enthalpy (kcal/mol) |
| --- | --- |
| C=C(/C=C/c1ccc(Cl)cc1)CCO | 0.0 |
| C=C(/C=C\c1ccc(Cl)cc1)CCO | 4.9 |